**Conformers of C[S@@](=O)CSCOC(F)(F)F, calculated (isolated molecules, atoms numbered as in the SMILES, hydrogens last, machine-learned potential, ±0.1 kcal/mol)**

conformer: shape | ΔE (kcal/mol)
1: C1-S2-C4-S5 -63°; S2-C4-S5-C6 -79°; C4-S5-C6-O7 -72°; S5-C6-O7-C8 159°; C6-O7-C8-F9 -65° | 0.00
2: C1-S2-C4-S5 -175°; S2-C4-S5-C6 81°; C4-S5-C6-O7 73°; S5-C6-O7-C8 -162°; C6-O7-C8-F9 -175° | 0.59
3: C1-S2-C4-S5 61°; S2-C4-S5-C6 71°; C4-S5-C6-O7 -79°; S5-C6-O7-C8 164°; C6-O7-C8-F9 57° | 2.13
4: C1-S2-C4-S5 171°; S2-C4-S5-C6 56°; C4-S5-C6-O7 -92°; S5-C6-O7-C8 -177°; C6-O7-C8-F9 -177° | 3.51

18
C[S@@](=O)CSCOC(F)(F)F conformer 1, 0.00 kcal/mol
C -2.5483 1.8931 -0.2653
S -2.0061 0.4154 0.5888
O -1.8742 -0.6392 -0.4448
C -0.3220 0.9862 0.9902
S 0.7344 1.3241 -0.4201
C 1.2032 -0.3485 -0.8330
O 2.1198 -0.8340 0.1668
C 2.2089 -2.1716 0.2281
F 1.0632 -2.7421 0.6107
F 2.5357 -2.7142 -0.9492
F 3.1414 -2.4840 1.1086
H -3.5487 1.6799 -0.6319
H -1.8714 2.0853 -1.0952
H -2.5761 2.7278 0.4335
H 0.1270 0.2086 1.6065
H -0.4126 1.8953 1.5840
H 1.7065 -0.3043 -1.7962
H 0.3193 -0.9778 -0.8814

18
C[S@@](=O)CSCOC(F)(F)F conformer 2, 0.59 kcal/mol
C -0.4139 2.4042 1.8498
S 1.0201 1.6058 1.1211
O 1.0952 0.2511 1.7191
C 0.2916 1.4029 -0.5271
S 1.3902 0.4750 -1.6032
C 0.9884 -1.1774 -1.0627
O -0.3193 -1.5214 -1.5619
C -0.8971 -2.5551 -0.9314
F -2.0327 -2.8311 -1.5462
F -0.1312 -3.6508 -0.9414
F -1.1687 -2.2865 0.3485
H -1.2723 1.7416 1.7572
H -0.5917 3.3585 1.3564
H -0.1793 2.5662 2.8987
H 0.1518 2.3916 -0.9631
H -0.6690 0.8938 -0.4367
H 1.0065 -1.2278 0.0233
H 1.7314 -1.8405 -1.5001

18
C[S@@](=O)CSCOC(F)(F)F conformer 3, 2.13 kcal/mol
C 0.9384 -1.5524 -1.8938
S 0.7512 0.2072 -1.6020
O 0.9148 0.8775 -2.9132
C -1.0562 0.1948 -1.3475
S -1.6948 -0.7837 0.0141
C -1.1517 0.1901 1.3992
O 0.2423 -0.0556 1.6533
C 0.8308 0.8582 2.4430
F 0.2146 0.9764 3.6251
F 0.8377 2.0766 1.8931
F 2.0764 0.4859 2.6517
H 0.3022 -1.8367 -2.7306
H 0.6867 -2.1045 -0.9914
H 1.9836 -1.7042 -2.1506
H -1.4872 -0.1969 -2.2699
H -1.3396 1.2417 -1.2441
H -1.3114 1.2491 1.2028
H -1.7377 -0.1233 2.2606

18
C[S@@](=O)CSCOC(F)(F)F conformer 4, 3.51 kcal/mol
C 1.8340 2.4992 -0.6119
S 1.2394 0.9305 0.0350
O 0.0178 1.2455 0.8113
C 0.6465 0.3160 -1.5687
S 0.1396 -1.4071 -1.5591
C -1.0940 -1.4269 -0.2690
O -0.4580 -1.7455 0.9769
C -1.2964 -1.8435 2.0205
F -0.5803 -2.0722 3.1038
F -2.0256 -0.7459 2.2110
F -2.1655 -2.8563 1.8716
H 2.6873 2.3298 -1.2661
H 2.1368 3.0871 0.2507
H 1.0209 2.9996 -1.1347
H -0.1717 0.9764 -1.8600
H 1.4587 0.3800 -2.2929
H -1.5824 -0.4580 -0.1952
H -1.8071 -2.2086 -0.5232